Calculated positions (Å) and forces (meV/Å, ±9), distorted molecules. Atoms in the order of the SMILES, hydrogens last

C[Si](C)(C)[C@H]1C=CCC[C@H]1CC#N

Energy above the relaxed shape: 6823 meV

C1: at (-1.362, 1.660, 1.687); force (-2579, -4419, -1862)
Si2: at (-0.045, 0.428, 1.346); force (260, 209, 1703)
C3: at (-0.662, -1.235, 1.823); force (-4039, 3899, -177)
C4: at (1.420, 0.902, 2.503); force (-3994, -10141, 2778)
C5: at (0.510, 0.413, -0.378); force (5742, 5769, 1140)
C6: at (2.074, -0.159, -0.388); force (-11258, -5423, -5796)
C7: at (2.194, -1.304, -1.078); force (-341, 667, -1322)
C8: at (1.079, -1.940, -2.012); force (-615, 1545, 9588)
C9: at (-0.331, -1.403, -1.512); force (2445, 372, -10654)
C10: at (-0.249, 0.093, -1.536); force (-1845, -494, -3684)
C11: at (-1.853, 0.685, -1.550); force (2836, -4549, 1955)
C12: at (-1.710, 2.084, -1.549); force (-1542, -3910, -15)
N13: at (-1.691, 3.199, -1.474); force (472, 5187, 198)
H14: at (-2.386, 1.379, 1.261); force (1402, 374, 249)
H15: at (-1.150, 2.576, 1.410); force (1055, 4596, -1625)
H16: at (-1.544, 1.680, 2.682); force (-375, -8, 3407)
H17: at (-0.007, -1.903, 1.604); force (3975, -4584, -1526)
H18: at (-0.905, -1.307, 2.819); force (-77, 53, 2636)
H19: at (-1.640, -1.441, 1.399); force (15, -179, -714)
H20: at (0.911, 0.923, 3.561); force (1328, -201, -1810)
H21: at (1.708, 1.742, 2.268); force (3443, 8558, -2171)
H22: at (2.212, 0.064, 2.379); force (-1159, 1616, 665)
H23: at (0.787, 1.659, -0.503); force (-781, -2752, 555)
H24: at (2.805, 0.206, 0.002); force (7846, 4708, 5064)
H25: at (3.157, -1.792, -1.149); force (228, 1, -3)
H26: at (1.214, -2.882, -1.597); force (-404, -2521, -121)
H27: at (1.444, -1.901, -2.904); force (1070, 548, -5749)
H28: at (-0.906, -1.823, -2.479); force (170, 1145, 2070)
H29: at (-0.705, -1.870, -0.756); force (-1807, -2482, 4920)
H30: at (0.376, 0.418, -2.559); force (-1967, -631, 2463)
H31: at (-2.289, 0.152, -2.407); force (-63, 891, 155)
H32: at (-2.259, 0.104, -0.555); force (558, 2158, -2317)

Bond to hydrogen, length, relaxed length, force on H away from its neighbour:
C1–H14 1.144 1.090 -1439
C1–H15 0.980 1.090 4983
C1–H16 1.012 1.092 3418
C3–H17 0.961 1.091 6244
C3–H18 1.028 1.092 2569
C3–H19 1.086 1.091 299
C4–H20 1.174 1.091 -2210
C4–H21 0.919 1.091 9461
C4–H22 1.160 1.090 -2030
C5–H23 1.283 1.098 -2896
C6–H24 0.905 1.082 10414
C7–H25 1.082 1.082 203
C8–H26 1.038 1.093 2187
C8–H27 0.965 1.095 5743
C9–H28 1.201 1.093 -2149
C9–H29 0.964 1.091 5761
C10–H30 1.242 1.095 -3183
C11–H31 1.099 1.091 -528
C11–H32 1.222 1.091 -3099

CS(=O)(=O)CC(=O)O/N=C/c1ccc(C#N)cc1

Energy above the relaxed shape: 1701 meV

C1: at (-0.426, 2.461, 4.493); force (1831, 2232, 336)
S2: at (0.137, 3.378, 2.999); force (-1944, -5181, 2516)
O3: at (0.635, 4.586, 3.417); force (1433, 4387, 709)
O4: at (-0.927, 3.183, 2.093); force (-657, 528, -1559)
C5: at (1.528, 2.441, 2.446); force (-840, -1962, 1744)
C6: at (1.067, 1.079, 2.002); force (-328, -1484, -949)
O7: at (0.783, 0.135, 2.724); force (648, 2130, -1686)
O8: at (1.007, 1.085, 0.565); force (147, -434, 3345)
N9: at (0.615, -0.204, 0.111); force (-40, 1389, -1777)
C10: at (0.383, 0.011, -1.144); force (-149, -1528, -688)
C11: at (0.009, -1.127, -2.031); force (-776, -553, 3957)
C12: at (-0.251, -2.383, -1.402); force (810, -1341, -245)
C13: at (-0.649, -3.482, -2.215); force (826, 6165, 408)
C14: at (-0.945, -3.283, -3.529); force (841, 812, -2182)
C15: at (-1.353, -4.350, -4.383); force (-338, -337, -147)
N16: at (-1.740, -5.171, -5.103); force (86, -34, 49)
C17: at (-0.667, -2.057, -4.131); force (-1480, 2709, -1399)
C18: at (-0.337, -0.934, -3.314); force (403, 279, -3361)
H19: at (0.393, 2.510, 5.252); force (-786, 182, -494)
H20: at (-1.343, 2.936, 4.836); force (152, 61, -67)
H21: at (-0.565, 1.467, 4.243); force (-485, -1884, -620)
H22: at (2.255, 2.304, 3.244); force (-166, 257, 105)
H23: at (1.896, 3.059, 1.719); force (1188, 1154, -2194)
H24: at (0.463, 0.977, -1.647); force (107, 6, 540)
H25: at (-0.010, -2.548, -0.306); force (-378, 345, -1611)
H26: at (-0.728, -4.388, -1.898); force (-587, -5335, 2543)
H27: at (-0.938, -1.772, -5.234); force (596, -1160, 2162)
H28: at (-0.236, 0.090, -3.787); force (-112, -1402, 566)

Bond to hydrogen, length, relaxed length, force on H away from its neighbour:
C1–H19 1.118 1.086 -903
C1–H20 1.088 1.088 -123
C1–H21 1.034 1.087 2026
C5–H22 1.088 1.087 -66
C5–H23 1.023 1.088 2685
C10–H24 1.092 1.086 -236
C12–H25 1.134 1.080 -1687
C13–H26 0.963 1.081 5904
C17–H27 1.171 1.079 -2457
C18–H28 1.132 1.083 -1514